# Calculated reaction enthalpies from bond strengths (gas phase, 298.15 K, bond dissociation enthalpies in kJ/mol, from a machine-learned potential, ±2 kJ/mol)

C[Si](C)(C)c1nccs1 + ClCl → C[Si](C)(C)c1ncc(Cl)s1 + Cl
Broken: C-H in C[Si](C)(C)c1nccs1 494.7, Cl-Cl in ClCl 242.0
Formed: C-Cl in C[Si](C)(C)c1ncc(Cl)s1 407.7, H-Cl in Cl 431.1
ΔH = 736.7 - 838.8 = -102.1 kJ/mol

C[Si](C)(C)c1ncns1 + ClCl → C[Si](C)(C)c1nc(Cl)ns1 + Cl
Broken: C-H in C[Si](C)(C)c1ncns1 474.2, Cl-Cl in ClCl 242.0
Formed: C-Cl in C[Si](C)(C)c1nc(Cl)ns1 400.1, H-Cl in Cl 431.1
ΔH = 716.2 - 831.2 = -115.0 kJ/mol

C[Si](C)(C)c1ncsc1COC1CCC2(F)CCSCCC2OC1 + Cl → C[Si](C)(C)c1ncsc1COC1CCC2(F)C(Cl)CSCCC2OC1 + [H][H]
Broken: C-H in C[Si](C)(C)c1ncsc1COC1CCC2(F)CCSCCC2OC1 413.1, Cl-H in Cl 431.1
Formed: C-Cl in C[Si](C)(C)c1ncsc1COC1CCC2(F)C(Cl)CSCCC2OC1 339.5, H-H in [H][H] 435.4
ΔH = 844.2 - 774.9 = 69.3 kJ/mol